# Electron affinities of radicals (computed, gas phase, 298.15 K, ±2 kJ/mol)

| radical | anion | electron affinity (kJ/mol) |
| --- | --- | --- |
| [C]#Cc1cccc(S)c1 | [C-]#Cc1cccc(S)c1 | 322.0 |
| C#Cc1cccc([S])c1 | C#Cc1cccc([S-])c1 | 247.0 |
| [O]CCn1ncnn1 | [O-]CCn1ncnn1 | 243.5 |